**Heats of reaction, calculated (gas phase, 298.15 K, from a machine-learned potential, ±3 kJ/mol)**

reaction                                                                                                     reaction enthalpy (kJ/mol)
OCOC1CCCC1 = O=COC1CCCC1 + hydrogen ([H][H])                                                                 11
CC(=O)OC(Cl)CO + water (O) = acetic acid (CC(=O)O) + OCC(O)Cl                                                -6
CN(C)C1CC(=O)N(C(C)(C)C)C1 + chlorine (ClCl) = CN(CCl)C1CC(=O)N(C(C)(C)C)C1 + hydrogen chloride (Cl)         -142
NC1CC(C2CC2)C(=O)O1 + hydrogen ([H][H]) = CCCC1CC(N)OC1=O                                                    -155
N#CCC1CCCC1CN + chlorine (ClCl) = N#CCC1CC(Cl)CC1CN + hydrogen chloride (Cl)                                 -128
N#CC(N)C(=O)OC[N+](=O)[O-] + methane (C) = hydrogen cyanide (C#N) + CC(N)C(=O)OC[N+](=O)[O-]                 3
CC(C)(C)c1ccccc1C(C)(C)C + methane (C) = isobutane (CC(C)C) + Cc1ccccc1C(C)(C)C                              -58
NNc1cc(S)cc(C(F)(F)F)c1 + chlorine (ClCl) = NNc1cc(S)cc(C(F)(F)F)c1Cl + hydrogen chloride (Cl)               -110
CC(C)(C)COCBr + chlorine (ClCl) = CC(C)(CCl)COCBr + hydrogen chloride (Cl)                                   -118
CC(=O)CC(N)C(=O)NCCCl + water (O) = CC(O)(O)CC(N)C(=O)NCCCl                                                  -27
CC(=O)OC1CCN(C=O)C1 + methane (C) = ethane (CC) + O=COC1CCN(C=O)C1                                           43
CN(C)COc1cccc(C(C)(C)C)c1 + nitric acid (O[N+](=O)[O-]) = CN(C)COc1cc(C(C)(C)C)ccc1[N+](=O)[O-] + water (O)  -112